Computed isomers (isolated molecules, 298.15 K)

C13H24N2OS (±1.1 kJ/mol)

| isomer | ΔH relative to the lowest isomer listed (kJ/mol) |
| --- | --- |
| C=C(C(C)C)N1CC[C@H](O[C@@H]2C[C@@H](N)C2)SC1 | 0 |
| C=C(C(C)C)N1CC[C@H](O[C@@H]2C[C@H](N)C2)SC1 | 0 |

C13H13NO2 (±3 kJ/mol)

| isomer | ΔH relative to the lowest isomer listed (kJ/mol) |
| --- | --- |
| C=C(C)C[C@H](C(=O)O)c1ccc(C#N)cc1 | 0 |
| c1ccc(OCOCc2ccncc2)cc1 | 84 |
| C=C(CO/C=C/C#N)c1ccc(OC)cc1 | 202 |
| C=C[C@H](O/C=C/C#N)c1ccc(OC)cc1 | 208 |
| C=C(C)[C@@H]1[C@H]2[C@H](c3ccc([N+](=O)[O-])cc3)[C@@H]12 | 497 |